## Bond strengths (calculated, isolated molecules, 298.15 K, machine-learned potential, ±1.9 kJ/mol)

### COC1CCCO1

bond: radicals formed, bond dissociation enthalpy (kJ/mol)
C-H: COC1[CH]CCO1 + [H], 417.4
C-H: COC1C[CH]CO1 + [H], 411.3
C-H: [CH2]OC1CCCO1 + [H], 405.2
C-H: CO[C]1CCCO1 + [H], 404.8
C-H: COC1CC[CH]O1 + [H], 396.2
C-O: C[O] + [CH]1CCCO1, 375.8
C-O: [CH3] + [O]C1CCCO1, 352.3

### CS(=O)(=O)C1CCCO1

C-H: [CH2]S(=O)(=O)C1CCCO1 + [H], 437.9
C-H: CS(=O)(=O)C1C[CH]CO1 + [H], 413.6
C-H: CS(=O)(=O)C1[CH]CCO1 + [H], 410.1
C-H: CS(=O)(=O)C1CC[CH]O1 + [H], 400.4
C-H: CS(=O)(=O)[C]1CCCO1 + [H], 398.3
C-S: [CH3] + O=[S](=O)C1CCCO1, 297.3
C-S: C[S](=O)=O + [CH]1CCCO1, 286.4

### CS(=O)C1CCCO1

C-H: [CH2]S(=O)C1CCCO1 + [H], 423.3
C-H: CS(=O)C1C[CH]CO1 + [H], 413.9
C-H: CS(=O)C1[CH]CCO1 + [H], 410.0
C-H: CS(=O)C1CC[CH]O1 + [H], 398.1
C-H: CS(=O)[C]1CCCO1 + [H], 393.6
C-S: [CH3] + O=[S]C1CCCO1, 234.0
C-S: C[S]=O + [CH]1CCCO1, 212.4

### CSC1CCCO1

C-H: CSC1C[CH]CO1 + [H], 410.8
C-H: CSC1[CH]CCO1 + [H], 408.2
C-H: CSC1CC[CH]O1 + [H], 397.2
C-H: [CH2]SC1CCCO1 + [H], 395.8
C-H: CS[C]1CCCO1 + [H], 384.3
C-S: [CH3] + [S]C1CCCO1, 314.3
C-S: C[S] + [CH]1CCCO1, 294.6

### FC(F)(F)C1CCCO1

C-F: [F] + F[C](F)C1CCCO1, 533.4
C-H: FC(F)(F)C1[CH]CCO1 + [H], 414.3
C-H: FC(F)(F)C1C[CH]CO1 + [H], 413.5
C-H: FC(F)(F)C1CC[CH]O1 + [H], 397.6
C-C: F[C](F)F + [CH]1CCCO1, 396.6
C-H: FC(F)(F)[C]1CCCO1 + [H], 395.8

### FCC1CCCO1

C-F: [F] + [CH2]C1CCCO1, 475.4
C-H: F[CH]C1CCCO1 + [H], 418.9
C-H: FCC1[CH]CCO1 + [H], 413.7
C-H: FCC1C[CH]CO1 + [H], 413.1
C-H: FCC1CC[CH]O1 + [H], 394.1
C-H: FC[C]1CCCO1 + [H], 383.2
C-C: [CH2]F + [CH]1CCCO1, 365.1

### N#CCC1CCCO1

C-C: [C]#N + [CH2]C1CCCO1, 513.6
C-H: N#CCC1[CH]CCO1 + [H], 413.1
C-H: N#CCC1C[CH]CO1 + [H], 411.6
C-H: N#C[CH]C1CCCO1 + [H], 395.7
C-H: N#CCC1CC[CH]O1 + [H], 394.7
C-H: N#CC[C]1CCCO1 + [H], 390.5
C-C: [CH2]C#N + [CH]1CCCO1, 333.5

### NC(=O)C1CCCO1

N-H: [NH]C(=O)C1CCCO1 + [H], 485.1
C-N: [NH2] + O=[C]C1CCCO1, 426.3
C-H: NC(=O)C1[CH]CCO1 + [H], 413.8
C-H: NC(=O)C1C[CH]CO1 + [H], 413.4
C-H: NC(=O)C1CC[CH]O1 + [H], 396.0
C-H: NC(=O)[C]1CCCO1 + [H], 360.4
C-C: N[C]=O + [CH]1CCCO1, 353.9